Conformers of CC(=O)O[C@H](C)C(F)F, calculated (isolated molecules, atoms numbered as in the SMILES, hydrogens last, ±0.4 kJ/mol):

conformer: shape, ΔE (kJ/mol)
1: C1-C2-O4-C5 177°; C2-O4-C5-C6 -158°; O4-C5-C7-F8 -177°, 0.0
2: C1-C2-O4-C5 -180°; C2-O4-C5-C6 -86°; O4-C5-C7-F8 -60°, 4.6
3: C1-C2-O4-C5 -176°; C2-O4-C5-C6 -132°; O4-C5-C7-F8 63°, 5.8
4: C1-C2-O4-C5 -178°; C2-O4-C5-C6 69°; O4-C5-C7-F8 -46°, 7.5
5: C1-C2-O4-C5 -176°; C2-O4-C5-C6 69°; O4-C5-C7-F8 -126°, 20.8